## Electron affinities of radicals (computed, isolated molecules, 298.15 K, ±0.5 kcal/mol)

radical	anion	electron affinity (kcal/mol)
CC(=O)[CH]OCC(F)(F)F	CC(=O)[CH-]OCC(F)(F)F	45.2
[CH2]C(=O)COCC(F)(F)F	[CH2-]C(=O)COCC(F)(F)F	54.4
CC#CCC([O])(O)C(C)C	CC#CCC([O-])(O)C(C)C	61.6
[CH2]S(=O)(=O)c1cocc1CO	[CH2-]S(=O)(=O)c1cocc1CO	62.1
CS(=O)(=O)c1cocc1C[O]	CS(=O)(=O)c1cocc1C[O-]	63.4
[C]#CCC=CC(=C)C=C	[C-]#CCC=CC(=C)C=C	70.8